# Isomers of C17H26F2O (computed, gas phase, 298.15 K, machine-learned potential, ±0.3 kcal/mol)

| isomer | relative enthalpy (kcal/mol) |
| --- | --- |
| CC(=O)[C@@]12CC[C@@H]1[C@H](CC1CCCCC1)C[C@H]2C(F)F | 0.0 |
| CC(=O)[C@@]12CC[C@@H]1[C@H](CC1CCCCC1)C[C@@H]2C(F)F | 1.9 |
| CC(=O)[C@@]12CC[C@@H]1[C@@H](CC1CCCCC1)C[C@@H]2C(F)F | 2.2 |
| CC(=O)[C@@]12CC[C@@H]1[C@@H](CC1CCCCC1)C[C@H]2C(F)F | 2.2 |